# Computed reaction energies (isolated molecules, 298.15 K, from a machine-learned potential, ±2 kJ/mol)

reaction	type	heat of reaction (kJ/mol)	ΔG (kJ/mol)
O=C(C[SiH3])CCl + C (methane) ⇌ CC(=O)CCl + C[SiH3]	exchange of groups with methane	5.5	0.3
O=C(C[SiH3])CCl + O (water) ⇌ OC(O)(C[SiH3])CCl	hydration of the carbonyl group	-29.2	23.6
O=C(C[SiH3])CCl + ClCl (chlorine) ⇌ O=C(C[SiH3])C(Cl)Cl + Cl (hydrogen chloride)	chlorination of a saturated carbon	-107.7	-104.5
O=C(C[SiH3])CCl + CO (methanol) ⇌ COC(O)(C[SiH3])CCl	addition of methanol to the carbonyl group	-37.4	22.3